**Conformers, calculated (isolated molecules, atoms numbered as in the SMILES, hydrogens last, ±0.1 kcal/mol)**

CC(C)[C@@H]1CN[C@@]2(N(N)CC(=O)c3ncc[nH]3)CC[C@H](F)[C@H]12

| conformer | shape | ΔE (kcal/mol) |
| --- | --- | --- |
| 1 | C1-C2-C4-C5 -178°; N6-C7-N8-N9 -71°; C7-N8-N9-H34 108°; C7-N8-C10-C11 155°; N8-C10-C11-O12 91° | 0.00 |
| 2 | C1-C2-C4-C5 -56°; N6-C7-N8-N9 -60°; C7-N8-N9-H34 107°; C7-N8-C10-C11 -49°; N8-C10-C11-O12 112°; hydrogen bond N9-H···N14 2.13 Å | 1.26 |
| 3 | C1-C2-C4-C5 -165°; N6-C7-N8-N9 175°; C7-N8-N9-H34 -100°; C7-N8-C10-C11 -72°; N8-C10-C11-O12 -59° | 1.56 |
| 4 | C1-C2-C4-C5 -61°; N6-C7-N8-N9 51°; C7-N8-N9-H34 -28°; C7-N8-C10-C11 -156°; N8-C10-C11-O12 2°; hydrogen bond N9-H···N6 2.23 Å | 1.61 |
| 5 | C1-C2-C4-C5 -58°; N6-C7-N8-N9 -69°; C7-N8-N9-H34 176°; C7-N8-C10-C11 162°; N8-C10-C11-O12 28°; hydrogen bond N9-H···O12 2.13 Å | 2.04 |

CC(C)[C@@H]1CN[C@]2(N(N)CC(=O)c3ncc[nH]3)CC[C@@H](F)[C@@H]12

| conformer | shape | ΔE (kcal/mol) |
| --- | --- | --- |
| 1 | C1-C2-C4-C5 -180°; N6-C7-N8-N9 -138°; C7-N8-N9-H34 98°; C7-N8-C10-C11 -58°; N8-C10-C11-O12 -39° | 0.00 |
| 2 | C1-C2-C4-C5 -165°; N6-C7-N8-N9 -59°; C7-N8-N9-H34 78°; C7-N8-C10-C11 175°; N8-C10-C11-O12 3°; hydrogen bond N9-H···O12 2.20 Å | 0.04 |
| 3 | C1-C2-C4-C5 -165°; N6-C7-N8-N9 36°; C7-N8-N9-H34 -97°; C7-N8-C10-C11 66°; N8-C10-C11-O12 9°; hydrogen bond N6-H···O12 2.22 Å | 0.13 |
| 4 | C1-C2-C4-C5 -59°; N6-C7-N8-N9 -59°; C7-N8-N9-H34 -166°; C7-N8-C10-C11 176°; N8-C10-C11-O12 2°; hydrogen bond N9-H···O12 2.19 Å | 0.49 |
| 5 | C1-C2-C4-C5 173°; N6-C7-N8-N9 67°; C7-N8-N9-H34 93°; C7-N8-C10-C11 -132°; N8-C10-C11-O12 100°; hydrogen bond N9-H···N14 2.18 Å | 0.49 |

OCC[C@H]1C[C@@H](O)C1

| conformer | shape | ΔE (kcal/mol) |
| --- | --- | --- |
| 1 | H9-O1-C2-C3 -179°; O1-C2-C3-C4 63°; C2-C3-C4-C5 67°; C5-C6-O7-H18 -81° | 0.00 |
| 2 | H9-O1-C2-C3 -66°; O1-C2-C3-C4 -62°; C2-C3-C4-C5 -174°; C5-C6-O7-H18 54° | 0.02 |
| 3 | H9-O1-C2-C3 179°; O1-C2-C3-C4 178°; C2-C3-C4-C5 -174°; C5-C6-O7-H18 53° | 0.16 |
| 4 | H9-O1-C2-C3 180°; O1-C2-C3-C4 66°; C2-C3-C4-C5 -175°; C5-C6-O7-H18 58° | 0.24 |
| 5 | H9-O1-C2-C3 62°; O1-C2-C3-C4 180°; C2-C3-C4-C5 68°; C5-C6-O7-H18 54° | 0.35 |

OCC[C@H]1C[C@H](O)C1

| conformer | shape | ΔE (kcal/mol) |
| --- | --- | --- |
| 1 | H9-O1-C2-C3 178°; O1-C2-C3-C4 180°; C2-C3-C4-C5 76°; C5-C6-O7-H18 -54° | 0.00 |
| 2 | H9-O1-C2-C3 -65°; O1-C2-C3-C4 -63°; C2-C3-C4-C5 -176°; C5-C6-O7-H18 80° | 0.19 |
| 3 | H9-O1-C2-C3 66°; O1-C2-C3-C4 -65°; C2-C3-C4-C5 -171°; C5-C6-O7-H18 69° | 0.44 |
| 4 | H9-O1-C2-C3 179°; O1-C2-C3-C4 -65°; C2-C3-C4-C5 -172°; C5-C6-O7-H18 -166° | 0.50 |
| 5 | H9-O1-C2-C3 -180°; O1-C2-C3-C4 179°; C2-C3-C4-C5 -173°; C5-C6-O7-H18 70° | 0.55 |

C=C[C@@H](OC/C=C/Cc1ccccc1)OC(C)=O

| conformer | shape | ΔE (kcal/mol) |
| --- | --- | --- |
| 1 | C1-C2-C3-O4 130°; C2-C3-O4-C5 -158°; C3-O4-C5-C6 -69°; O4-C5-C6-C7 120°; C6-C7-C8-C9 -122° | 0.00 |
| 2 | C1-C2-C3-O4 8°; C2-C3-O4-C5 -166°; C3-O4-C5-C6 -85°; O4-C5-C6-C7 131°; C6-C7-C8-C9 -121° | 0.12 |
| 3 | C1-C2-C3-O4 125°; C2-C3-O4-C5 -171°; C3-O4-C5-C6 170°; O4-C5-C6-C7 122°; C6-C7-C8-C9 120° | 0.54 |
| 4 | C1-C2-C3-O4 -131°; C2-C3-O4-C5 -168°; C3-O4-C5-C6 174°; O4-C5-C6-C7 1°; C6-C7-C8-C9 0° | 0.94 |
| 5 | C1-C2-C3-O4 9°; C2-C3-O4-C5 -168°; C3-O4-C5-C6 173°; O4-C5-C6-C7 -122°; C6-C7-C8-C9 119° | 0.98 |

C=C[C@@H](OC/C=C\Cc1ccccc1)OC(C)=O

| conformer | shape | ΔE (kcal/mol) |
| --- | --- | --- |
| 1 | C1-C2-C3-O4 6°; C2-C3-O4-C5 -165°; C3-O4-C5-C6 -84°; O4-C5-C6-C7 135°; C6-C7-C8-C9 -111° | 0.00 |
| 2 | C1-C2-C3-O4 125°; C2-C3-O4-C5 -144°; C3-O4-C5-C6 73°; O4-C5-C6-C7 -124°; C6-C7-C8-C9 131° | 0.49 |
| 3 | C1-C2-C3-O4 12°; C2-C3-O4-C5 -148°; C3-O4-C5-C6 73°; O4-C5-C6-C7 -129°; C6-C7-C8-C9 -107° | 0.58 |
| 4 | C1-C2-C3-O4 122°; C2-C3-O4-C5 -171°; C3-O4-C5-C6 170°; O4-C5-C6-C7 -98°; C6-C7-C8-C9 106° | 0.93 |
| 5 | C1-C2-C3-O4 -128°; C2-C3-O4-C5 -157°; C3-O4-C5-C6 74°; O4-C5-C6-C7 -130°; C6-C7-C8-C9 -116° | 1.04 |